Calculated acidities of COCNC(=O)CC(C)=O (gas phase, 298.15 K, ±2 kJ/mol)

ion formed,atom,deprotonation enthalpy (kJ/mol)
COCNC(=O)[CH-]C(C)=O,C,1408.6
COC[N-]C(=O)CC(C)=O,N,1462.3
[CH2-]C(=O)CC(=O)NCOC,C,1462.9